Isomers, calculated (isolated molecules, 298.15 K)

C18H23N5S (±0.3 kcal/mol)

{"isomer": "CN[C@@H]1[C@@H]2CCCC[C@H]2SC[C@@H]1/N=N/c1cnc2ccccc2n1", "delta_h_relative_to_the_lowest_isomer_listed_kcal_per_mol": 6.3}
{"isomer": "CN[C@@H]1[C@@H]2CCCC[C@@H]2SC[C@H]1/N=N/c1cnc2ccccc2n1", "delta_h_relative_to_the_lowest_isomer_listed_kcal_per_mol": 0.0}
{"isomer": "CN[C@@H]1[C@@H]2CCCC[C@@H]2SC[C@H]1/N=N\\c1cnc2ccccc2n1", "delta_h_relative_to_the_lowest_isomer_listed_kcal_per_mol": 6.5}

C17H21N3O2S (±1 kcal/mol)

{"isomer": "O=S(=O)(Nc1ccc2ncncc2c1)[C@@]12CCCC[C@@H]1CCC2", "delta_h_relative_to_the_lowest_isomer_listed_kcal_per_mol": 3.3}
{"isomer": "CN[C@@]1(OC)CC[C@@H](Oc2ccccc2Sc2cnccn2)C1", "delta_h_relative_to_the_lowest_isomer_listed_kcal_per_mol": 38.1}
{"isomer": "CSc1ccc2c(c1)CC[C@@H](CCCc1cnn(C(N)=O)c1)O2", "delta_h_relative_to_the_lowest_isomer_listed_kcal_per_mol": 0.0}
{"isomer": "NNC(=O)c1sc(CC[C@@H](O)c2ccccc2)c2c1CNCC2", "delta_h_relative_to_the_lowest_isomer_listed_kcal_per_mol": 21.0}
{"isomer": "C=C[C@@H]1CC[C@@H]2[C@H]1CC[C@H]2S(=O)(=O)Nc1nc2ccccc2[nH]1", "delta_h_relative_to_the_lowest_isomer_listed_kcal_per_mol": 6.3}
{"isomer": "CNc1ccccc1SCC[C@@](C)(C(=O)OC)c1cccnn1", "delta_h_relative_to_the_lowest_isomer_listed_kcal_per_mol": 31.1}
{"isomer": "Oc1ncc2cc(CN[C@@H]3CCS[C@@H]4CCCO[C@@H]34)ccc2n1", "delta_h_relative_to_the_lowest_isomer_listed_kcal_per_mol": 0.5}
{"isomer": "c1cc(NCC2(OCc3nc4c(o3)SCCC4)CCC2)ccn1", "delta_h_relative_to_the_lowest_isomer_listed_kcal_per_mol": 40.8}

C10H18 (±0.2 kcal/mol)

{"isomer": "C=CC[C@@H]1CC[C@H](CC)C1", "delta_h_relative_to_the_lowest_isomer_listed_kcal_per_mol": 0.0}
{"isomer": "C=CC[C@@H]1CC[C@@H](CC)C1", "delta_h_relative_to_the_lowest_isomer_listed_kcal_per_mol": 0.1}

C9H9ClN4O3S (±0.3 kcal/mol)

{"isomer": "O=C(Nc1nnc2c(n1)SCC2)[C@@H]1O[C@H](O)[C@@H]1Cl", "delta_h_relative_to_the_lowest_isomer_listed_kcal_per_mol": 0.0}
{"isomer": "O=C(Nc1nnc2c(n1)SCC2)[C@@H]1O[C@@H](O)[C@H]1Cl", "delta_h_relative_to_the_lowest_isomer_listed_kcal_per_mol": 1.8}
{"isomer": "O=C(Nc1nnc2c(n1)SCC2)[C@@H]1O[C@H](O)[C@H]1Cl", "delta_h_relative_to_the_lowest_isomer_listed_kcal_per_mol": 0.9}
{"isomer": "O=C(Nc1nnc2c(n1)SCC2)[C@@H]1O[C@@H](O)[C@@H]1Cl", "delta_h_relative_to_the_lowest_isomer_listed_kcal_per_mol": 2.1}

C5H8O (±0.3 kcal/mol)

{"isomer": "C=CC(=O)CC", "delta_h_relative_to_the_lowest_isomer_listed_kcal_per_mol": 0.0}
{"isomer": "CC#C[C@@H](C)O", "delta_h_relative_to_the_lowest_isomer_listed_kcal_per_mol": 25.3}
{"isomer": "CCC(C)=C=O", "delta_h_relative_to_the_lowest_isomer_listed_kcal_per_mol": 5.8}
{"isomer": "CCCC=C=O", "delta_h_relative_to_the_lowest_isomer_listed_kcal_per_mol": 6.2}
{"isomer": "O=CCC1CC1", "delta_h_relative_to_the_lowest_isomer_listed_kcal_per_mol": 13.9}
{"isomer": "C=C(C)CC=O", "delta_h_relative_to_the_lowest_isomer_listed_kcal_per_mol": 4.6}

C7H9F3O (±0.2 kcal/mol)

{"isomer": "C[C@@H]1C[C@@H]1/C=C\\OC(F)(F)F", "delta_h_relative_to_the_lowest_isomer_listed_kcal_per_mol": 2.2}
{"isomer": "C[C@@H]1C[C@@H]1/C=C/OC(F)(F)F", "delta_h_relative_to_the_lowest_isomer_listed_kcal_per_mol": 2.0}
{"isomer": "C[C@@H]1C[C@H]1/C=C/OC(F)(F)F", "delta_h_relative_to_the_lowest_isomer_listed_kcal_per_mol": 1.5}
{"isomer": "C[C@@H]1C[C@H]1/C=C\\OC(F)(F)F", "delta_h_relative_to_the_lowest_isomer_listed_kcal_per_mol": 0.0}

C12H13F3O (±0.7 kcal/mol)

{"isomer": "CC(C)CC(=O)c1ccc(C(F)(F)F)cc1", "delta_h_relative_to_the_lowest_isomer_listed_kcal_per_mol": 0.0}
{"isomer": "C=CC[C@@H](CO)c1ccc(C(F)(F)F)cc1", "delta_h_relative_to_the_lowest_isomer_listed_kcal_per_mol": 19.9}

C16H17N3O2 (±0.9 kcal/mol)

{"isomer": "O=C(c1ccccc1)[C@@H]1CCNC[C@H]1C(=O)n1ccnc1", "delta_h_relative_to_the_lowest_isomer_listed_kcal_per_mol": 0.9}
{"isomer": "NC(=O)O[C@@H]1CCCC[C@H]1C#Cc1cccc2c[nH]nc12", "delta_h_relative_to_the_lowest_isomer_listed_kcal_per_mol": 21.3}
{"isomer": "CC(C)c1ccc(C=O)c(C(=O)NCc2cnccn2)c1", "delta_h_relative_to_the_lowest_isomer_listed_kcal_per_mol": 0.0}
{"isomer": "C=CN(C)C(=O)c1cccc2cc(/C=N/O)cc(CN)c12", "delta_h_relative_to_the_lowest_isomer_listed_kcal_per_mol": 38.9}
{"isomer": "OCc1ncccc1/N=C/c1cccc2c1C[C@@H](NO)C2", "delta_h_relative_to_the_lowest_isomer_listed_kcal_per_mol": 42.5}
{"isomer": "CN(C)c1cccc(NC(=O)c2cccc(/C=N/O)c2)c1", "delta_h_relative_to_the_lowest_isomer_listed_kcal_per_mol": 32.1}
{"isomer": "Cc1ccc([C@@](O)(NC(=O)C2CC2)c2ccccn2)cn1", "delta_h_relative_to_the_lowest_isomer_listed_kcal_per_mol": 5.7}
{"isomer": "CN(C/C=N/O)c1ccc(NC(=O)c2ccccc2)cc1", "delta_h_relative_to_the_lowest_isomer_listed_kcal_per_mol": 37.7}
{"isomer": "c1cnc2cc(C[C@@H]3CCCCCO3)c3nnoc3c2c1", "delta_h_relative_to_the_lowest_isomer_listed_kcal_per_mol": 36.1}
{"isomer": "O=C(O/C=C/C1CCNCC1)c1cccc2nnccc12", "delta_h_relative_to_the_lowest_isomer_listed_kcal_per_mol": 32.8}
{"isomer": "CC(=O)Nc1cccc(C(C)=O)c1/C=C\\c1cn[nH]c1C", "delta_h_relative_to_the_lowest_isomer_listed_kcal_per_mol": 3.0}
{"isomer": "CN(C)c1ccccc1/N=C\\OC(=O)c1cccc(N)c1", "delta_h_relative_to_the_lowest_isomer_listed_kcal_per_mol": 8.2}